Geometry and vibrations of C=Cc1ccc([N+](=O)[O-])cc1/C=C\N1CCC1, C13H14N2O2 (calculated, gas phase, Å, at the energy minimum)

31
C13H14N2O2
H -1.81 -1.39 -4.70
C -0.96 -0.82 -2.86
C -1.23 -1.14 0.02
H 1.11 -0.73 1.31
O 4.65 0.04 0.02
H -1.92 -0.53 -2.44
C 2.57 -0.19 -1.71
H 0.01 -1.66 -4.54
H 3.54 0.06 -2.11
C 1.18 -0.60 0.24
O 3.36 -0.10 1.75
H -0.95 1.82 0.71
C -1.18 2.14 2.90
H -1.72 3.06 2.73
C -0.91 -1.31 -4.10
C -1.71 -0.74 1.22
N -1.19 0.19 2.08
H 0.53 1.43 1.62
C 1.46 -0.36 -2.51
H -2.05 0.40 4.05
H -2.62 -1.20 1.59
H 1.56 -0.24 -3.58
C 0.05 -0.77 -0.58
C -0.55 1.46 1.67
H -0.47 2.27 3.71
H -1.84 -1.86 -0.52
C 2.40 -0.31 -0.34
C 0.20 -0.66 -1.98
C -2.04 0.87 3.07
N 3.56 -0.11 0.54
H -3.07 1.00 2.71

Frequencies (harmonic, cm-1): 32, 46, 58, 73, 81, 110, 115, 169, 190, 209, 254, 267, 288, 320, 357, 432, 466, 495, 517, 547, 585, 631, 653, 664, 725, 737, 761, 766, 788, 812, 842, 855, 868, 915, 942, 953, 956, 960, 970, 983, 1009, 1026, 1050, 1094, 1121, 1144, 1147, 1151, 1184, 1202, 1223, 1235, 1258, 1278, 1296, 1300, 1316, 1335, 1341, 1358, 1384, 1434, 1455, 1470, 1496, 1510, 1518, 1534, 1577, 1621, 1652, 1674, 1676, 3022, 3025, 3097, 3103, 3108, 3150, 3154, 3163, 3168, 3192, 3195, 3223, 3238, 3243
Zero-point energy: 6.790 eV
Entropy at 298.15 K (vibrations below 60 cm^-1 counted as 60): 526.9 J/(mol K)
Rotational constants (GHz): 0.504, 0.401, 0.243